Relaxed molecules: calculated positions (Å); atoms in the order of the SMILES, hydrogens last

O1: at (2.11, -0.54, 1.93)
C2: at (2.03, -0.23, 0.77)
N3: at (2.98, -0.49, -0.20)
C4: at (2.64, -0.10, -1.47)
O5: at (3.35, -0.14, -2.44)
C6: at (1.18, 0.36, -1.41)
C7: at (0.30, -0.70, -2.06)
F8: at (-0.98, -0.32, -2.09)
F9: at (0.68, -0.92, -3.32)
F10: at (0.37, -1.86, -1.40)
C11: at (0.93, 0.58, 0.10)
C12: at (-0.46, 0.39, 0.65)
C13: at (-0.88, -0.83, 1.19)
C14: at (-2.18, -0.97, 1.66)
C15: at (-3.07, 0.09, 1.60)
C16: at (-2.66, 1.31, 1.07)
C17: at (-1.36, 1.45, 0.60)
H18: at (3.88, -0.91, 0.02)
H19: at (1.06, 1.27, -2.01)
H20: at (1.21, 1.62, 0.30)
H21: at (-0.19, -1.66, 1.25)
H22: at (-2.49, -1.92, 2.08)
H23: at (-4.08, -0.02, 1.97)
H24: at (-3.34, 2.15, 1.03)
H25: at (-1.04, 2.40, 0.20)

SMILES: O=C1NC(=O)[C@@H](C(F)(F)F)[C@H]1c1ccccc1

---

O1: at (0.87, -2.91, -0.54)
C2: at (-0.07, -1.95, -0.56)
C3: at (-1.15, -1.49, -1.09)
C4: at (-0.50, -0.67, 0.04)
C5: at (0.21, 0.62, -0.24)
C6: at (-0.40, 1.90, 0.25)
C7: at (0.85, 1.36, 0.90)
H8: at (1.50, -2.69, 0.15)
H9: at (-1.95, -1.53, -1.79)
H10: at (-0.98, -0.68, 1.02)
H11: at (0.72, 0.66, -1.20)
H12: at (-0.31, 2.78, -0.36)
H13: at (-1.32, 1.82, 0.81)
H14: at (1.78, 1.87, 0.73)
H15: at (0.75, 0.92, 1.89)

SMILES: OC1=C[C@@H]1C1CC1